# Bonds broken and formed (calculated, isolated molecules, 298.15 K, bond dissociation enthalpies in kJ/mol, machine-learned potential, ±2 kJ/mol)

C#CCC#CCCC + Br (hydrogen bromide) → CBr (bromomethane) + C#CCC#CCC: ΔH 22.8 kJ/mol
  broken: C-C in C#CCC#CCCC 379.8, Br-H in Br (hydrogen bromide) 364.7
  formed: C-Br in CBr (bromomethane) 293.5, C-H in C#CCC#CCC 428.2

CC(N=[N+]=[N-])C1CO1 + CCl (chloromethane) → CC (ethane) + [N-]=[N+]=NC(Cl)C1CO1: ΔH 3.5 kJ/mol
  broken: C-C in CC(N=[N+]=[N-])C1CO1 339.3, C-Cl in CCl (chloromethane) 349.7
  formed: C-C in CC (ethane) 376.5, C-Cl in [N-]=[N+]=NC(Cl)C1CO1 309.0

C=C(O)CC(F)(F)F + F (hydrogen fluoride) → FF (fluorine) + C=C(O)CC(F)F: ΔH 512.3 kJ/mol
  broken: F-C in C=C(O)CC(F)(F)F 530.8, F-H in F (hydrogen fluoride) 570.3
  formed: F-F in FF (fluorine) 160.4, C-H in C=C(O)CC(F)F 428.4